Distorted molecules: calculated positions (Å) and forces (kcal/mol/Å, ±0.2); atoms in the order of the SMILES, hydrogens last

CC(=O)CCC(=O)[SiH3]

Energy above the relaxed shape: 3.0 kcal/mol

18
positions, forces
C 2.768 -1.016 -0.411 -7.9 -19.2 4.9
C 1.419 -0.449 -0.758 -16.2 -6.2 1.3
O 0.667 -0.971 -1.569 15.3 9.0 11.5
C 0.997 0.811 0.003 16.2 5.2 -22.2
C -0.499 1.035 -0.091 12.7 20.4 0.8
C -1.238 -0.027 0.664 -26.7 6.8 -3.0
O -0.679 -0.790 1.415 8.9 -9.8 7.4
Si -3.170 -0.164 0.477 4.3 20.8 28.4
H 3.052 -1.807 -1.112 -3.9 3.9 5.8
H 2.703 -1.421 0.621 0.3 2.9 -13.4
H 3.532 -0.265 -0.397 8.6 12.8 0.0
H 1.578 1.619 -0.497 -11.1 -5.1 6.6
H 1.360 0.784 1.025 -1.1 -3.9 2.9
H -0.807 1.032 -1.146 -2.2 1.7 7.9
H -0.763 2.027 0.361 0.4 -17.2 -10.1
H -3.742 1.137 0.008 3.2 -7.8 0.6
H -3.736 -0.481 1.843 5.7 1.7 -14.7
H -3.416 -1.208 -0.461 -6.3 -16.0 -14.6

O=C(/C=C(/O)C(=O)O)Cc1ccc(Cl)cc1

Energy above the relaxed shape: 9.6 kcal/mol

25
positions, forces
O 2.538 0.125 -0.096 58.9 15.8 30.2
C 1.462 0.058 -0.598 -90.1 3.2 -50.6
C 0.757 -1.175 -0.967 14.2 5.7 12.9
C 1.212 -2.429 -0.764 -25.4 -18.8 -18.2
O 0.389 -3.427 -1.149 -0.5 18.1 0.1
C 2.498 -2.990 -0.209 -34.1 -2.6 -3.5
O 2.536 -4.198 -0.208 21.6 -6.2 5.5
O 3.368 -2.180 0.270 35.4 -18.7 12.8
C 0.651 1.338 -0.975 22.0 -1.5 -15.3
C -0.556 1.517 -0.123 21.3 -5.2 39.9
C -1.814 1.405 -0.611 -46.9 -2.9 -28.3
C -2.972 1.507 0.214 -3.0 4.7 -20.7
C -2.807 1.737 1.561 39.7 -11.7 -10.9
Cl -4.125 1.862 2.600 -20.1 3.2 14.9
C -1.492 1.783 2.093 -15.9 5.8 -5.5
C -0.390 1.692 1.285 -23.8 -1.1 -36.7
H -0.231 -1.101 -1.392 -0.9 3.6 -0.6
H 0.853 -4.254 -0.961 7.6 -4.1 3.3
H 3.129 -1.234 0.165 -7.9 13.9 -3.4
H 0.335 1.304 -2.046 9.1 -4.3 17.0
H 1.357 2.164 -0.855 -3.8 0.4 -0.4
H -1.954 1.254 -1.706 0.7 2.1 22.2
H -3.991 1.460 -0.220 20.6 -0.9 7.1
H -1.360 1.941 3.136 -0.6 1.5 15.7
H 0.584 1.793 1.671 21.8 0.0 12.4